Calculated enthalpies of homolysis (isolated molecules, 298.15 K, some bonds left out, ±2 kJ/mol)

O=CCC=NCCl:

| bond | radicals formed | enthalpy of homolysis (kJ/mol) |
| --- | --- | --- |
| C-H | O=CC[C]=NCCl + [H] (hydrogen atom) | 411.1 |
| C-H | O=[C]CC=NCCl + [H] (hydrogen atom) | 375.2 |
| C-H | O=CCC=N[CH]Cl + [H] (hydrogen atom) | 355.9 |
| C-H | O=C[CH]C=NCCl + [H] (hydrogen atom) | 355.6 |
| C-C | [CH2]C=O + [CH]=NCCl | 350.5 |
| C-N | [N]=CCC=O + [CH2]Cl | 306.0 |
| C-Cl | [CH2]N=CCC=O + [Cl] (chlorine atom) | 299.8 |
| C-C | [CH]=O (formyl radical) + [CH2]C=NCCl | 287.5 |

CC1CCN(Cl)C1:

| bond | radicals formed | enthalpy of homolysis (kJ/mol) |
| --- | --- | --- |
| C-H | [CH2]C1CCN(Cl)C1 + [H] (hydrogen atom) | 425.3 |
| C-H | CC1[CH]CN(Cl)C1 + [H] (hydrogen atom) | 409.9 |
| C-H | C[C]1CCN(Cl)C1 + [H] (hydrogen atom) | 401.3 |
| C-C | [CH3] (methyl radical) + ClN1C[CH]CC1 | 366.4 |
| Cl-N | CC1CC[N]C1 + [Cl] (chlorine atom) | 232.0 |

CS(=O)CSCc1ccc(F)cc1:

| bond | radicals formed | enthalpy of homolysis (kJ/mol) |
| --- | --- | --- |
| C-F | CS(=O)CSCc1cc[c]cc1 + [F] (fluorine atom) | 529.8 |
| C-H | CS(=O)CSCc1c[c]c(F)cc1 + [H] (hydrogen atom) | 481.4 |
| C-H | CS(=O)CSCc1[c]cc(F)cc1 + [H] (hydrogen atom) | 476.1 |
| C-H | [CH2]S(=O)CSCc1ccc(F)cc1 + [H] (hydrogen atom) | 426.1 |
| C-C | [CH2]SCS(C)=O + Fc1cc[c]cc1 | 418.1 |
| C-H | CS(=O)[CH]SCc1ccc(F)cc1 + [H] (hydrogen atom) | 390.9 |
| C-H | CS(=O)CS[CH]c1ccc(F)cc1 + [H] (hydrogen atom) | 367.3 |
| C-S | [CH2]S(C)=O + Fc1ccc(C[S])cc1 | 324.8 |
| C-S | CS(=O)C[S] + [CH2]c1ccc(F)cc1 | 274.7 |
| C-S | [CH3] (methyl radical) + O=[S]CSCc1ccc(F)cc1 | 233.2 |
| C-S | C[S]=O + [CH2]SCc1ccc(F)cc1 | 207.4 |

CC(C)(C)c1ccc(CO)cc1:

| bond | radicals formed | enthalpy of homolysis (kJ/mol) |
| --- | --- | --- |
| C-H | CC(C)(C)c1c[c]c(CO)cc1 + [H] (hydrogen atom) | 472.7 |
| C-H | CC(C)(C)c1[c]cc(CO)cc1 + [H] (hydrogen atom) | 465.3 |
| O-H | CC(C)(C)c1ccc(C[O])cc1 + [H] (hydrogen atom) | 440.0 |
| C-H | [CH2]C(C)(C)c1ccc(CO)cc1 + [H] (hydrogen atom) | 428.6 |
| C-C | CC(C)(C)c1cc[c]cc1 + [CH2]O | 416.3 |
| C-C | C[C](C)C (tert-butyl radical) + OCc1cc[c]cc1 | 412.2 |
| C-H | CC(C)(C)c1ccc([CH]O)cc1 + [H] (hydrogen atom) | 349.1 |
| C-O | [CH2]c1ccc(C(C)(C)C)cc1 + [OH] (hydroxyl radical) | 339.9 |
| C-C | [CH3] (methyl radical) + C[C](C)c1ccc(CO)cc1 | 321.9 |

O=C(CO)NCC(F)(F)F:

| bond | radicals formed | enthalpy of homolysis (kJ/mol) |
| --- | --- | --- |
| C-F | O=C(CO)NC[C](F)F + [F] (fluorine atom) | 535.0 |
| N-H | O=C(CO)[N]CC(F)(F)F + [H] (hydrogen atom) | 458.2 |
| O-H | [O]CC(=O)NCC(F)(F)F + [H] (hydrogen atom) | 440.9 |
| C-N | O=[C]CO + [NH]CC(F)(F)F | 414.8 |
| C-N | [NH]C(=O)CO + [CH2]C(F)(F)F | 407.6 |
| C-H | O=C(CO)N[CH]C(F)(F)F + [H] (hydrogen atom) | 396.1 |
| C-C | [CH2]NC(=O)CO + F[C](F)F | 387.4 |
| C-O | [CH2]C(=O)NCC(F)(F)F + [OH] (hydroxyl radical) | 383.0 |
| C-C | O=[C]NCC(F)(F)F + [CH2]O | 363.0 |
| C-H | O=C([CH]O)NCC(F)(F)F + [H] (hydrogen atom) | 354.5 |

CCCOC(=O)C(N)Cl:

| bond | radicals formed | enthalpy of homolysis (kJ/mol) |
| --- | --- | --- |
| N-H | CCCOC(=O)C([NH])Cl + [H] (hydrogen atom) | 445.0 |
| C-O | CCC[O] + NC(Cl)[C]=O | 426.6 |
| C-H | [CH2]CCOC(=O)C(N)Cl + [H] (hydrogen atom) | 425.4 |
| C-H | C[CH]COC(=O)C(N)Cl + [H] (hydrogen atom) | 417.1 |
| C-H | CC[CH]OC(=O)C(N)Cl + [H] (hydrogen atom) | 413.7 |
| C-O | [CH2]CC + NC(Cl)C([O])=O | 391.5 |
| C-C | [CH3] (methyl radical) + [CH2]COC(=O)C(N)Cl | 381.4 |
| C-C | [CH2]C (ethyl radical) + [CH2]OC(=O)C(N)Cl | 377.7 |
| C-C | CCCO[C]=O + N[CH]Cl | 363.8 |
| C-H | CCCOC(=O)[C](N)Cl + [H] (hydrogen atom) | 355.6 |
| C-N | CCCOC(=O)[CH]Cl + [NH2] (amino radical) | 351.6 |
| C-Cl | CCCOC(=O)[CH]N + [Cl] (chlorine atom) | 281.7 |